Electron affinities of radicals, computed (gas phase, 298.15 K, ±0.5 kcal/mol)

{"radical": "[O]CCn1ncc(F)n1", "anion": "[O-]CCn1ncc(F)n1", "electron_affinity_kcal_per_mol": 55.5}